Calculated proton affinities (isolated molecules, 298.15 K, ±2 kJ/mol)

**O=[N+]([O-])NCCCS**

| ion formed | atom | proton affinity (kJ/mol) |
| --- | --- | --- |
| O=[N+]([O-])[NH2+]CCCS | N | 817 |
| O=[N+]([O-])NCCC[SH2+] | S | 807 |

**O=C(CC1CO1)NO**

| ion formed | atom | proton affinity (kJ/mol) |
| --- | --- | --- |
| ONC(=[OH+])CC1CO1 | O | 871 |

**C=CCC(=O)NCC(C)=O**

| ion formed | atom | proton affinity (kJ/mol) |
| --- | --- | --- |
| C=CCC(=[OH+])NCC(C)=O | O | 914 |

**COC(=O)COC(=O)C(N)SC**

| ion formed | atom | proton affinity (kJ/mol) |
| --- | --- | --- |
| COC(=O)COC(=O)C([NH3+])SC | N | 924 |
| COC(=O)COC(=O)C(N)[SH+]C | S | 889 |
| COC(=O)COC(=[OH+])C(N)SC | O | 871 |

**Cc1ccc(C(C)(C)C)cc1Oc1ccc(C=O)nc1N**

| ion formed | atom | proton affinity (kJ/mol) |
| --- | --- | --- |
| Cc1ccc(C(C)(C)C)cc1Oc1ccc(C=O)[nH+]c1N | N | 965 |
| Cc1ccc(C(C)(C)C)cc1Oc1ccc(C=[OH+])nc1N | O | 916 |
| Cc1ccc(C(C)(C)C)cc1Oc1ccc(C=O)nc1[NH3+] | N | 876 |

**CCCCc1cccc(S(C)(=O)=O)c1**

| ion formed | atom | proton affinity (kJ/mol) |
| --- | --- | --- |
| CCCCc1cccc(S(C)(=O)=[OH+])c1 | O | 838 |

**CC(=O)NC(C(=O)NC1(Br)CCCCN1)C(F)F**

| ion formed | atom | proton affinity (kJ/mol) |
| --- | --- | --- |
| CC(=O)NC(C(=O)NC1(Br)CCCC[NH2+]1)C(F)F | N | 929 |
| CC(=[OH+])NC(C(=O)NC1(Br)CCCCN1)C(F)F | O | 849 |

**CCc1cc(N(C)C)on1**

| ion formed | atom | proton affinity (kJ/mol) |
| --- | --- | --- |
| CCc1cc(N(C)C)o[nH+]1 | N | 946 |
| CCc1cc([NH+](C)C)on1 | N | 879 |

**COC(=O)C(Cl)Cl**

| ion formed | atom | proton affinity (kJ/mol) |
| --- | --- | --- |
| COC(=[OH+])C(Cl)Cl | O | 787 |
| C[OH+]C(=O)C(Cl)Cl | O | 709 |